## Geometry, calculated (isolated molecules, Å, at the energy minimum)

### N#C[C@@H](O)CCO, C4H7NO2

Rotational constants (GHz): 3.557, 2.110, 1.821

14
N#C[C@@H](O)CCO C4H7NO2
N -2.179 -0.953 1.546
C -1.205 -1.116 0.945
C 0.057 -1.267 0.180
O -0.199 -1.566 -1.168
C 0.925 -0.020 0.362
C 0.208 1.270 0.025
O -0.234 1.183 -1.332
H 0.578 -2.130 0.593
H -0.429 -0.730 -1.595
H 1.799 -0.141 -0.279
H 1.266 0.035 1.397
H -0.646 1.408 0.690
H 0.888 2.114 0.148
H -0.830 1.912 -1.512

### N#C[C@@H](O)CCl, C3H4ClNO

Rotational constants (GHz): 4.084, 2.148, 1.714

10
N#C[C@@H](O)CCl C3H4ClNO
N -1.706 0.822 1.853
C -1.149 0.272 1.002
C -0.423 -0.437 -0.075
O -0.937 -0.129 -1.341
C 1.072 -0.177 0.026
Cl 1.425 1.534 -0.309
H -0.586 -1.505 0.069
H -0.731 0.794 -1.524
H 1.444 -0.405 1.021
H 1.590 -0.768 -0.722

### N#C[C@@H](O)COc1ccccc1, C9H9NO2

Rotational constants (GHz): 2.317, 0.452, 0.435

21
N#C[C@@H](O)COc1ccccc1 C9H9NO2
N -2.242 -2.622 2.567
C -2.270 -1.502 2.286
C -2.311 -0.069 1.916
O -1.738 0.737 2.912
C -1.636 0.145 0.573
O -0.275 -0.158 0.780
C 0.582 0.014 -0.273
C 0.188 0.470 -1.525
C 1.147 0.612 -2.528
C 2.477 0.303 -2.288
C 2.855 -0.157 -1.028
C 1.915 -0.303 -0.022
H -3.357 0.223 1.836
H -0.787 0.593 2.877
H -2.074 -0.505 -0.188
H -1.760 1.192 0.284
H -0.842 0.712 -1.736
H 0.839 0.968 -3.501
H 3.212 0.416 -3.071
H 3.888 -0.404 -0.830
H 2.190 -0.664 0.959